Proton affinities, computed (isolated molecules, 298.15 K, ±0.6 kcal/mol)

O=C(NC1CCNC1)NC1CCCc2ccccc21:

{"ion_formed": "O=C(NC1CC[NH2+]C1)NC1CCCc2ccccc21", "atom": "N", "proton_affinity_kcal_per_mol": 242.0}
{"ion_formed": "[OH+]=C(NC1CCNC1)NC1CCCc2ccccc21", "atom": "O", "proton_affinity_kcal_per_mol": 230.7}

O=C(NC1CCNC1)NC1CCc2ccccc21:

{"ion_formed": "O=C(NC1CC[NH2+]C1)NC1CCc2ccccc21", "atom": "N", "proton_affinity_kcal_per_mol": 244.4}

O=C(NC1CCNC1)n1cc2ccncc2c1:

{"ion_formed": "O=C(NC1CCNC1)n1cc2cc[nH+]cc2c1", "atom": "N", "proton_affinity_kcal_per_mol": 238.9}
{"ion_formed": "O=C(NC1CC[NH2+]C1)n1cc2ccncc2c1", "atom": "N", "proton_affinity_kcal_per_mol": 231.5}
{"ion_formed": "[OH+]=C(NC1CCNC1)n1cc2ccncc2c1", "atom": "O", "proton_affinity_kcal_per_mol": 209.0}

O=C(NC1CCNCC1)c1ccco1:

{"ion_formed": "[OH+]=C(NC1CCNCC1)c1ccco1", "atom": "O", "proton_affinity_kcal_per_mol": 220.2}